# Computed geometry of CC(=O)N[C@@H]1CCC=C1C(C)C, C10H17NO (gas phase, Å, at the energy minimum)

Rotational constants (GHz): 1.096, 0.749, 0.543

29
CC(=O)N[C@@H]1CCC=C1C(C)C C10H17NO
C 1.2662 0.4120 -1.6178
H -1.6485 -2.2297 -2.4614
H 0.9541 -0.4550 1.4278
O -1.1055 -0.4515 2.5596
H 1.1927 0.2394 -2.6827
H 2.1352 2.0405 1.0982
H 0.7582 -2.9528 -0.5821
H 0.0371 -1.9189 -2.8679
C -0.1707 -2.5485 -0.1767
H -3.2644 1.1177 2.0379
C -1.1941 0.6565 2.0564
C -2.3417 1.5829 2.3786
H -1.1311 -0.5946 -2.8812
H 3.2208 1.3302 -1.4060
H 1.8789 2.4450 -1.2779
C 0.5249 -0.2107 -0.6953
C -0.8386 -1.5076 -2.3632
H -2.4040 1.6915 3.4583
H -0.0518 -2.3904 0.8935
H -0.4772 2.0072 0.7104
C 2.2034 1.4308 -1.0284
C 0.8314 0.3323 0.6879
H -1.4504 -0.8656 -0.4177
C -0.5401 -1.2479 -0.8936
C 2.1209 1.1437 0.4814
H -2.2442 2.5650 1.9210
N -0.2744 1.1428 1.1816
H -0.9554 -3.2915 -0.3187
H 2.9681 0.5273 0.7778